**Tautomers (computed, isolated molecules, 298.15 K, from a machine-learned potential, ±1.5 kJ/mol)**

tautomer A: tautomer B | ΔH (A to B) (kJ/mol) | ΔG (A to B) (kJ/mol) | B at equilibrium (%)
CC(C)c1ncco1: CC(C)=C1NC=CO1 | 104 | 101 | <1